## Enthalpies of isomers (computed, gas phase, 298.15 K)

### C8H5F5 (±0.02 eV)

{"isomer": "FC(F)c1ccc(C(F)(F)F)cc1", "relative_enthalpy_ev": 0.000}
{"isomer": "FC(F)c1cccc(C(F)(F)F)c1", "relative_enthalpy_ev": 0.002}

### C5H5F3N4O6S (±0.04 eV)

{"isomer": "C[C@@](O)([N+](=O)[O-])S(=O)(=O)c1n[nH]c(OC(F)(F)F)n1", "relative_enthalpy_ev": 0.000}
{"isomer": "NS(=O)(=O)c1noc(O[C@@H](CC(F)(F)F)[N+](=O)[O-])n1", "relative_enthalpy_ev": 0.583}

### C17H19FN2O2S (±0.014 eV)

{"isomer": "COc1cccc2cnnc(S[C@@H]3CCCC[C@@](F)(C=O)C3)c12", "relative_enthalpy_ev": 0.000}
{"isomer": "COc1cccc2cnnc(S[C@@H]3CCCC[C@](F)(C=O)C3)c12", "relative_enthalpy_ev": 0.084}

### C11H12O2 (±0.02 eV)

{"isomer": "C=C[C@@H](CC(=O)O)c1ccccc1", "relative_enthalpy_ev": 0.000}
{"isomer": "O=CCO/C=C/Cc1ccccc1", "relative_enthalpy_ev": 1.446}
{"isomer": "C#CC[C@H]1C=C[C@@H](C(=O)OC)C=C1", "relative_enthalpy_ev": 2.522}